Geometry and vibrations, calculated (isolated molecules, Å, at the energy minimum):

**CN(c1nc[nH]n1)[C@]12C[C@H]3CCCS[C@H]3C[C@H]1CNCO2, C14H23N5OS**

Harmonic vibrations (cm^-1): 31, 33, 44, 89, 98, 126, 135, 147, 164, 178, 214, 232, 257, 270, 291, 316, 334, 362, 384, 407, 428, 438, 449, 465, 470, 526, 533, 562, 574, 603, 657, 682, 694, 720, 734, 772, 795, 819, 839, 857, 872, 887, 916, 921, 930, 939, 968, 983, 993, 1009, 1024, 1027, 1045, 1069, 1073, 1087, 1095, 1103, 1127, 1137, 1154, 1158, 1161, 1174, 1187, 1191, 1205, 1214, 1222, 1238, 1248, 1269, 1282, 1287, 1311, 1312, 1317, 1320, 1348, 1356, 1357, 1364, 1367, 1380, 1384, 1397, 1402, 1410, 1423, 1445, 1481, 1486, 1487, 1492, 1494, 1500, 1504, 1506, 1506, 1508, 1514, 1538, 1592, 3024, 3024, 3029, 3033, 3034, 3040, 3041, 3044, 3046, 3053, 3077, 3078, 3082, 3090, 3091, 3105, 3126, 3129, 3135, 3186, 3266, 3516, 3690
Zero-point energy: 1001 kJ/mol
Entropy at 298.15 K (vibrations below 60 cm^-1 counted as 60): 575.8 J/(mol K)
Rotational constants (GHz): 0.429, 0.229, 0.181

44
C14H23N5OS
H 0.76 -4.14 -0.98
N -1.60 -1.22 -0.64
C 1.32 2.84 2.61
N -1.87 1.05 -1.42
C 0.83 -1.20 -2.51
H -5.02 1.12 -2.16
H 1.11 3.48 1.76
H 0.78 0.87 3.27
H -1.75 -2.95 0.50
N 1.26 -2.57 -2.25
C 2.81 2.46 2.64
C 0.43 1.61 2.54
C 1.82 1.08 0.46
H 1.55 -0.73 -3.19
N -3.67 -0.32 -1.36
H 2.41 -0.93 -0.08
H 1.90 2.05 -0.04
H 0.70 -1.05 1.74
C 0.69 -0.36 -1.25
C 0.39 -3.16 -1.28
H -3.15 -2.61 -0.53
H -2.92 -1.69 0.96
C 2.02 -0.03 -0.57
C -2.33 -0.16 -1.12
H 0.20 0.57 -1.52
H 3.42 3.29 2.29
H 2.75 0.28 -1.32
H 1.10 3.43 3.51
H -0.60 1.86 2.81
C -4.03 0.84 -1.84
H -0.26 1.56 0.52
C -2.41 -2.17 0.12
H -0.13 -1.25 -3.03
O 0.32 -2.42 -0.05
H 2.21 -2.59 -1.91
H 3.12 2.22 3.65
S 3.17 0.97 1.66
C 0.44 0.99 1.14
C -0.19 -1.09 -0.21
H -0.98 -0.53 1.73
H -2.94 2.62 -2.21
N -2.99 1.67 -1.90
H -0.61 -3.25 -1.71
C -0.04 -0.46 1.19

**CN(c1nc[nH]n1)[C@]12C[C@H]3CCCS[C@H]3C[C@@H]1CNCO2, C14H23N5OS**

Harmonic vibrations (cm^-1): 26, 41, 50, 82, 99, 131, 151, 167, 185, 220, 239, 278, 286, 289, 297, 315, 340, 372, 385, 403, 432, 450, 470, 481, 490, 498, 546, 552, 576, 604, 619, 668, 676, 695, 736, 781, 800, 819, 836, 846, 869, 888, 917, 929, 932, 964, 979, 992, 995, 1007, 1017, 1029, 1043, 1061, 1077, 1100, 1102, 1109, 1126, 1136, 1143, 1151, 1159, 1174, 1182, 1183, 1206, 1214, 1230, 1255, 1262, 1271, 1278, 1290, 1308, 1310, 1316, 1317, 1345, 1354, 1357, 1364, 1370, 1380, 1390, 1399, 1404, 1410, 1418, 1448, 1488, 1490, 1493, 1498, 1499, 1502, 1504, 1507, 1508, 1516, 1520, 1533, 1571, 3000, 3001, 3021, 3024, 3038, 3042, 3051, 3053, 3056, 3057, 3058, 3079, 3082, 3105, 3106, 3108, 3131, 3137, 3141, 3158, 3264, 3508, 3685
Zero-point energy: 1003 kJ/mol
Entropy at 298.15 K (vibrations below 60 cm^-1 counted as 60): 566.8 J/(mol K)
Rotational constants (GHz): 0.410, 0.248, 0.206

44
C14H23N5OS
H -1.65 -0.26 0.48
C 0.82 0.98 0.19
H 0.28 1.61 3.44
H -1.44 -1.90 -1.21
H 3.36 -0.96 -1.17
H -1.01 2.14 0.16
O 1.62 2.15 0.11
H -1.10 1.58 2.35
C -3.47 -0.42 -2.03
H -0.64 -2.59 4.16
H -3.54 -1.38 -1.52
H -2.91 0.28 -3.99
S -0.89 -0.61 -3.12
N 3.65 0.95 -0.39
H 0.28 2.65 2.00
H -2.64 1.52 -1.71
H -4.49 -0.12 -2.27
H -3.01 -1.48 -3.87
C -2.81 0.61 -1.12
H 1.49 -3.51 3.03
H 1.44 0.44 -1.69
H -3.49 0.89 -0.31
C 0.57 -0.60 2.19
H 3.04 -0.80 0.55
H 1.05 -1.97 -1.67
C 0.59 -1.33 -0.91
H 3.69 1.34 -1.32
H -0.34 1.74 -1.41
N 0.69 0.65 1.63
H 3.01 1.51 1.49
C -2.70 -0.58 -3.35
H 3.48 2.86 0.42
H 0.55 -1.91 0.00
C -0.01 1.68 2.39
C -0.53 1.34 -0.42
C 2.99 1.89 0.47
N -0.41 -0.88 3.05
N -0.08 -2.13 3.47
C 1.04 -2.54 2.86
C 2.92 -0.32 -0.41
C 1.45 -0.08 -0.73
C -0.85 -1.00 -1.34
N 1.49 -1.61 2.05
C -1.47 0.14 -0.53

**CN(c1nc[nH]n1)[C@]12C[C@H]3CCCS[C@@H]3C[C@@H]1CNCO2, C14H23N5OS**

Harmonic vibrations (cm^-1): 30, 40, 61, 83, 136, 148, 156, 165, 207, 235, 250, 281, 292, 298, 302, 323, 337, 340, 376, 390, 404, 428, 459, 474, 499, 506, 515, 535, 579, 587, 622, 669, 683, 700, 763, 782, 814, 828, 834, 869, 870, 896, 902, 918, 943, 965, 978, 991, 996, 1004, 1017, 1026, 1060, 1085, 1087, 1098, 1105, 1110, 1124, 1128, 1137, 1157, 1161, 1169, 1176, 1185, 1196, 1213, 1223, 1249, 1254, 1267, 1280, 1297, 1307, 1311, 1312, 1329, 1336, 1356, 1357, 1363, 1372, 1386, 1392, 1399, 1402, 1406, 1415, 1447, 1470, 1483, 1489, 1492, 1496, 1498, 1504, 1506, 1508, 1516, 1520, 1532, 1568, 2986, 2992, 3002, 3022, 3022, 3027, 3034, 3043, 3044, 3055, 3059, 3062, 3077, 3100, 3103, 3108, 3137, 3138, 3140, 3160, 3267, 3508, 3684
Zero-point energy: 1002 kJ/mol
Entropy at 298.15 K (vibrations below 60 cm^-1 counted as 60): 562.2 J/(mol K)
Rotational constants (GHz): 0.406, 0.251, 0.216

44
C14H23N5OS
C -0.31 0.82 -1.10
H 0.06 -4.70 2.20
H 0.59 1.94 4.21
C 2.06 1.36 -1.81
N 0.74 1.90 3.22
C -1.26 -0.37 -0.93
H 2.53 -1.17 -0.69
H 1.84 -0.23 0.61
H 1.47 1.51 -3.76
H 2.25 2.05 -1.00
H 2.85 2.09 3.00
H -2.42 1.53 0.83
H -2.30 2.36 -0.75
O -0.73 1.50 -2.27
C -1.83 2.23 0.23
H -1.91 -2.98 -0.51
N -0.30 1.77 2.37
H -0.28 3.00 -3.53
N 1.50 2.10 -2.95
C 0.29 1.78 1.18
H 0.91 -0.34 -2.28
C -1.84 -2.40 0.42
N 1.65 1.93 1.24
H 3.01 0.92 -2.12
C 0.17 2.55 -2.65
C -0.82 -1.28 0.22
C 1.09 0.26 -1.37
H -1.26 -0.92 -1.87
N -0.45 1.79 0.02
H 0.22 3.27 -1.83
H -1.47 -2.77 2.50
H -0.19 -4.64 0.45
C 1.89 1.98 2.53
C -1.50 -3.34 1.57
C -0.17 -4.04 1.37
H -0.76 -0.70 1.14
H 0.51 -2.47 -0.98
H -2.28 -0.02 -0.76
H -2.29 -4.09 1.66
H -2.82 -1.95 0.58
H -1.81 3.19 0.74
C 1.60 -0.73 -0.33
C 0.58 -1.83 -0.08
S 1.20 -2.87 1.27

**CN(c1nc[nH]n1)[C@]12C[C@@H]3CCCS[C@H]3C[C@H]1CNCO2, C14H23N5OS**

Harmonic vibrations (cm^-1): 9, 29, 62, 74, 143, 144, 159, 171, 211, 216, 226, 244, 255, 292, 307, 324, 335, 350, 371, 391, 404, 440, 448, 469, 494, 497, 520, 561, 584, 590, 664, 694, 701, 723, 772, 775, 809, 823, 836, 862, 867, 881, 903, 912, 927, 953, 966, 988, 995, 1002, 1014, 1028, 1048, 1058, 1084, 1093, 1100, 1102, 1108, 1135, 1154, 1159, 1166, 1173, 1180, 1185, 1206, 1215, 1224, 1242, 1251, 1270, 1291, 1296, 1304, 1312, 1317, 1328, 1344, 1360, 1363, 1367, 1372, 1385, 1391, 1396, 1401, 1407, 1424, 1446, 1470, 1472, 1485, 1488, 1491, 1492, 1495, 1502, 1504, 1510, 1514, 1530, 1580, 2997, 3002, 3016, 3027, 3028, 3031, 3034, 3038, 3053, 3055, 3061, 3077, 3078, 3081, 3102, 3104, 3114, 3133, 3137, 3183, 3268, 3533, 3689
Zero-point energy: 1002 kJ/mol
Entropy at 298.15 K (vibrations below 60 cm^-1 counted as 60): 566.3 J/(mol K)
Rotational constants (GHz): 0.463, 0.199, 0.176

44
C14H23N5OS
H 1.08 -2.12 -0.17
C 0.67 0.54 -3.02
H 1.85 -2.18 3.80
H -1.14 -0.38 0.98
C -0.62 -0.85 0.14
H 1.75 -4.07 1.40
H -1.84 -0.47 -2.73
H -3.03 0.84 -2.68
C 1.58 -0.65 1.27
C 0.82 1.20 -0.29
H 2.73 1.08 0.67
H -1.32 -1.53 -0.34
C -2.16 1.83 -0.42
H -2.53 4.11 1.73
C 2.00 0.39 0.24
S 3.08 -1.47 1.87
H 0.87 -4.28 2.90
H 1.05 -0.09 -3.83
H 3.12 -3.31 3.32
H 0.43 2.83 -1.64
C -2.58 3.34 0.98
C -2.42 0.17 -2.08
H 2.08 2.78 -1.04
H -4.67 3.21 0.63
N -3.73 2.91 0.45
H 2.50 -0.14 -0.58
O 0.26 -0.39 -2.00
H 2.55 0.99 -2.45
H 0.39 1.77 0.53
C 2.30 -2.70 2.95
C 1.27 -3.53 2.22
H -3.09 -0.43 -1.47
C 0.58 -1.63 0.67
N -3.49 1.92 -0.46
N 1.67 1.47 -2.61
H -0.62 -3.32 1.20
C 1.26 2.17 -1.39
N -1.56 2.69 0.46
H 1.12 -0.14 2.12
C -0.26 0.25 -0.85
H -0.20 1.10 -3.36
N -1.50 0.97 -1.28
H -0.38 -2.18 2.50
C 0.13 -2.68 1.67

**O=C(/C=C/CCl)Cc1ccccc1, C11H11ClO**

Harmonic vibrations (cm^-1): 20, 37, 52, 80, 103, 148, 165, 246, 299, 321, 362, 411, 468, 504, 536, 555, 628, 671, 713, 734, 752, 818, 858, 864, 876, 929, 946, 966, 992, 1003, 1009, 1019, 1051, 1099, 1109, 1150, 1174, 1188, 1202, 1221, 1273, 1291, 1302, 1319, 1334, 1342, 1370, 1482, 1490, 1490, 1533, 1632, 1652, 1694, 1732, 3063, 3090, 3117, 3156, 3168, 3170, 3177, 3185, 3188, 3197, 3208
Zero-point energy: 502 kJ/mol
Entropy at 298.15 K (vibrations below 60 cm^-1 counted as 60): 470.9 J/(mol K)
Rotational constants (GHz): 0.976, 0.373, 0.301

24
C11H11ClO
O -0.74 3.06 0.20
Cl -4.22 -1.61 -1.19
H -1.61 -0.78 -0.06
C -2.82 -0.74 -1.89
C 2.97 0.17 -0.13
C -0.38 1.05 1.42
H -0.10 1.75 2.20
H -2.24 -1.48 -2.43
C -1.78 1.21 -0.75
H -3.21 -0.00 -2.59
C 1.86 0.89 0.29
H 3.77 0.67 -0.66
H 2.10 -2.89 1.02
C 0.92 -1.11 1.23
C 2.03 -1.83 0.81
H 1.80 1.95 0.08
H -1.14 0.37 1.82
C -2.02 -0.11 -0.81
H 3.93 -1.76 -0.20
C 0.82 0.26 0.97
C 3.06 -1.20 0.13
H -2.18 1.87 -1.51
C -0.96 1.87 0.29
H 0.12 -1.61 1.76

**CS(=O)(=O)[C@H]1C[C@H](CN)CCN1C(=O)O, C8H16N2O4S**

Harmonic vibrations (cm^-1): 42, 55, 88, 98, 103, 141, 182, 190, 206, 228, 237, 241, 279, 298, 315, 346, 374, 380, 463, 495, 516, 547, 561, 591, 608, 675, 730, 768, 782, 791, 820, 846, 897, 926, 959, 968, 984, 1000, 1010, 1044, 1092, 1100, 1132, 1144, 1172, 1189, 1197, 1230, 1268, 1276, 1309, 1319, 1323, 1346, 1351, 1355, 1366, 1375, 1412, 1414, 1423, 1429, 1451, 1462, 1486, 1490, 1499, 1509, 1518, 1665, 1775, 2990, 3027, 3048, 3058, 3064, 3066, 3075, 3084, 3108, 3114, 3170, 3171, 3186, 3519, 3602, 3810
Zero-point energy: 682 kJ/mol
Entropy at 298.15 K (vibrations below 60 cm^-1 counted as 60): 518.9 J/(mol K)
Rotational constants (GHz): 0.681, 0.472, 0.338

31
C8H16N2O4S
N 0.07 -1.22 -0.48
H 0.52 -0.56 -3.81
H -1.20 1.48 0.75
H 1.74 0.72 0.73
C -0.50 -0.38 -3.49
O -1.84 0.87 -1.65
H 0.28 2.99 2.00
H -0.96 -1.31 -3.15
H -1.46 -0.33 2.41
C 0.59 0.05 -0.93
H 0.24 -0.76 2.21
C 0.60 -2.34 -1.03
O 1.45 -2.36 -1.90
H -1.92 -0.88 0.06
H -1.09 0.07 -4.27
C 0.04 2.00 2.40
O 0.07 -3.48 -0.53
H 1.51 -0.14 -1.47
C -1.00 -1.23 0.53
H 0.53 -4.19 -0.99
C -0.31 1.08 1.23
O 0.15 1.99 -2.63
H 1.01 2.02 -0.21
H -1.14 -2.26 0.85
H 0.95 0.78 3.77
H -0.85 2.11 3.03
H 1.59 2.26 3.70
S -0.50 0.79 -2.17
C -0.63 -0.34 1.70
C 0.83 1.03 0.22
N 1.21 1.52 3.14